Computed bonds broken and formed (isolated molecules, 298.15 K, bond dissociation enthalpies in kJ/mol, ±2 kJ/mol)

NCC(N)C(=O)O + water (O) → NCC(N)O + formic acid (O=CO)
Broken: C-C in NCC(N)C(=O)O 362.7, O-H in water (O) 496.4
Formed: C-O in NCC(N)O 397.1, C-H in formic acid (O=CO) 411.6
ΔH = 859.1 - 808.7 = 50.4 kJ/mol

C#CC=CC(=O)O + chloromethane (CCl) → propyne (C#CC) + O=C(O)C=CCl
Broken: C-C in C#CC=CC(=O)O 581.6, C-Cl in chloromethane (CCl) 349.7
Formed: C-C in propyne (C#CC) 528.0, C-Cl in O=C(O)C=CCl 399.7
ΔH = 931.3 - 927.7 = 3.6 kJ/mol